Acidities (computed, gas phase, 298.15 K, ±0.5 kcal/mol)

N#CNC(=O)NC(F)F:

ion formed: atom; deprotonation enthalpy (kcal/mol)
N#C[N-]C(=O)NC(F)F: N; 317.2
N#CNC(=O)[N-]C(F)F: N; 325.9

N#CNC(=O)NO:

N#C[N-]C(=O)NO: N; 318.3
N#CNC(=O)[N-]O: N; 329.8
N#CNC(=O)N[O-]: O; 333.6